# Calculated electron affinities of radicals (gas phase, 298.15 K, machine-learned potential, ±3 kJ/mol)

radical                          anion                             electron affinity (kJ/mol)
CC[CH]C(=O)CBr                   CC[CH-]C(=O)CBr                   204.4
CCCC(=O)[CH]Br                   CCCC(=O)[CH-]Br                   209.9
CC(C)[CH]C(=O)Nc1cccc(C(=O)O)c1  CC(C)[CH-]C(=O)Nc1cccc(C(=O)O)c1  193.3
CC(C)CC(=O)[N]c1cccc(C(=O)O)c1   CC(C)CC(=O)[N-]c1cccc(C(=O)O)c1   290.1
CC(C)CC(=O)Nc1cccc(C([O])=O)c1   CC(C)CC(=O)Nc1cccc(C(=O)[O-])c1   362.2